Electron affinities of radicals (computed, isolated molecules, 298.15 K, machine-learned potential, ±2 kJ/mol)

radical: anion, electron affinity (kJ/mol)
- C#CCC(C)[CH]C#N: C#CCC(C)[CH-]C#N, 158.9
- C#CCC(C)[CH]C(=O)OC: C#CCC(C)[CH-]C(=O)OC, 174.0
- C#CCC(C)[CH]C(=O)O: C#CCC(C)[CH-]C(=O)O, 189.1
- C#CCC(C)[CH]C(C)=O: C#CCC(C)[CH-]C(C)=O, 190.6
- C#CCC(C)CC([CH2])=O: C#CCC(C)CC([CH2-])=O, 194.7
- [C]#CCC(C)CC(C)C: [C-]#CCC(C)CC(C)C, 286.2
- [C]#CCC(C)CC=C: [C-]#CCC(C)CC=C, 287.4
- [C]#CCC(C)CC1CC1: [C-]#CCC(C)CC1CC1, 288.1
- [C]#CCC(C)CC(=O)OC: [C-]#CCC(C)CC(=O)OC, 292.8
- [C]#CCC(C)CC#C: [C-]#CCC(C)CC#C, 293.6
- [C]#CCC(C)CC(C)=O: [C-]#CCC(C)CC(C)=O, 307.6
- [C]#CCC(C)CC#N: [C-]#CCC(C)CC#N, 320.5
- C#CCC(C)CC([O])=O: C#CCC(C)CC(=O)[O-], 341.8
- [C]#CCC(C)CC(=O)O: [C-]#CCC(C)CC(=O)O, 345.3